## Geometry, calculated (isolated molecules, Å, at the energy minimum)

### N[C@@H](Cc1ccc[nH]1)[C@@H]1[C@@H](CC(=O)c2nn[nH]n2)COC[C@@H]1Cl, C14H19ClN6O2

Rotational constants (GHz): 0.365, 0.169, 0.143

42
N[C@@H](Cc1ccc[nH]1)[C@@H]1[C@@H](CC(=O)c2nn[nH]n2)COC[C@@H]1Cl C14H19ClN6O2
H 2.616 0.881 -1.439
C 1.809 0.534 -2.101
H 1.281 -0.106 0.472
Cl -0.371 -2.558 -1.726
C 1.665 -0.527 4.144
C 0.887 -1.772 -0.702
H 2.439 -2.649 -1.915
H -0.309 0.342 -2.079
C 0.473 0.611 -1.371
N 0.542 -0.311 3.386
H 2.979 -2.262 4.307
N -3.713 2.646 -2.997
H 1.789 1.168 -2.986
C -0.896 -1.442 1.685
H -0.945 -2.420 1.203
H 2.040 0.228 4.809
H 0.622 2.725 -1.690
H -1.836 -1.317 2.229
N -2.002 -0.237 -0.229
C 2.181 -1.682 -1.490
H 1.279 -3.344 2.483
C 0.468 -0.388 -0.211
H -0.781 0.619 1.164
C 1.226 -2.357 2.911
H -4.661 2.745 -3.318
N -3.388 2.668 -1.722
H -2.183 -1.119 -0.692
H 2.971 -1.378 -0.789
C -2.073 2.500 -1.800
C 0.263 2.058 -0.902
C 2.116 -1.793 3.869
C -1.165 2.454 -0.621
H 0.837 2.259 0.004
N -2.703 2.485 -3.835
N -1.642 2.389 -3.080
O 2.099 -0.772 -2.558
H 1.032 -2.444 0.140
H -0.002 0.532 3.394
C 0.258 -1.421 2.630
O -1.565 2.785 0.472
C -0.823 -0.331 0.625
H -2.815 0.003 0.324

### N[C@@H](Cc1ccc[nH]1)[C@@H]1[C@@H](CC(=O)c2nn[nH]n2)COC[C@H]1Cl, C14H19ClN6O2

Rotational constants (GHz): 0.305, 0.188, 0.143

42
N[C@@H](Cc1ccc[nH]1)[C@@H]1[C@@H](CC(=O)c2nn[nH]n2)COC[C@H]1Cl C14H19ClN6O2
C 1.417 0.592 -0.580
H 2.899 1.841 0.300
C 0.179 3.407 1.387
H -0.787 0.028 1.411
C -0.767 -0.746 -0.637
C -0.078 0.580 -1.016
H 0.886 -6.171 0.834
H -0.599 1.381 -0.479
H 2.383 0.854 -2.372
C 1.846 1.935 0.027
O 1.087 -1.491 2.210
C -0.854 -0.930 0.898
C -0.395 3.291 2.683
C 0.195 -1.844 1.468
H -2.603 -1.800 -1.018
H 2.218 -0.719 -1.953
N -0.719 -5.060 0.231
H -1.822 -1.380 1.135
H -2.807 -0.067 -0.672
C 0.088 -3.277 1.072
C 0.115 2.149 3.249
H 1.524 -0.147 0.214
H -1.879 0.851 -3.961
Cl 0.271 2.449 -3.003
N 0.980 1.583 2.350
H 1.774 2.719 -0.725
N 2.395 0.209 -1.591
C -0.294 0.818 -2.503
H -2.338 1.472 -2.360
C 1.025 2.337 1.204
H 0.006 4.188 0.666
H -0.055 1.701 4.212
H 1.405 0.677 2.466
H 0.282 0.112 -3.099
H -1.090 3.969 3.148
O -2.232 -0.584 -2.583
N -0.965 -3.789 0.388
C -1.758 0.707 -2.890
C -2.185 -0.810 -1.191
N 0.453 -5.263 0.811
H -0.207 -1.575 -1.084
N 1.004 -4.199 1.351

### N[C@@H](Cc1ccc[nH]1)[C@@H]1[C@H](CC(=O)c2nn[nH]n2)COC[C@H]1Cl, C14H19ClN6O2

Rotational constants (GHz): 0.295, 0.200, 0.146

42
N[C@@H](Cc1ccc[nH]1)[C@@H]1[C@H](CC(=O)c2nn[nH]n2)COC[C@H]1Cl C14H19ClN6O2
O -2.406 -3.468 -0.073
N -0.680 -3.449 3.624
H 0.801 -2.088 3.982
N 0.693 1.195 2.050
H 2.648 0.004 -2.272
C -2.348 -0.185 -1.261
C 0.128 3.287 2.517
C -0.025 1.984 2.914
H 2.285 2.121 -0.771
N 2.329 -0.611 -1.533
H 3.157 -0.942 -1.054
H -1.449 0.613 -4.283
C 0.020 0.411 -2.717
O -2.289 -0.273 -2.674
H -0.585 1.555 3.726
H -3.111 -0.893 -0.944
H 0.390 -0.529 -3.118
H -1.067 -0.291 0.435
H 0.407 -2.174 -0.723
H -0.195 1.440 -0.884
C 1.479 0.119 -0.595
N -1.355 -3.701 2.540
N 0.155 -2.474 3.312
C 0.088 0.430 -1.198
C -0.998 -0.511 -0.635
C -0.665 -2.003 -0.824
C 0.959 3.280 1.361
H -2.657 0.825 -0.966
H -1.692 1.695 -2.895
H 0.684 0.189 2.051
C 2.128 1.374 0.007
H -0.306 4.147 2.997
Cl 1.072 1.693 -3.421
H -0.978 -2.330 -1.814
H 3.113 1.092 0.391
N 0.076 -2.062 2.060
C -1.409 -2.836 0.183
C -1.396 0.684 -3.200
H 1.280 4.133 0.789
H 1.314 -0.574 0.233
C -0.888 -2.852 1.591
C 1.295 1.975 1.092

### CSC/C(=N/O)c1ccc(C)cc1, C10H13NOS

Rotational constants (GHz): 1.125, 0.423, 0.368

26
CSC/C(=N/O)c1ccc(C)cc1 C10H13NOS
S 1.996 1.811 -1.616
H 1.816 -0.778 1.389
H 0.329 1.137 -3.229
C -1.926 0.071 1.122
H 0.505 -0.373 3.422
C 0.977 -0.705 -1.170
H -0.568 -2.697 -2.760
C -2.146 0.233 3.625
N 0.678 -1.464 -2.161
H 2.835 -0.380 -2.157
C -1.196 -0.175 -0.031
H -1.506 0.402 4.488
H -2.778 -0.630 3.840
C 0.163 -0.486 0.047
C 0.764 -0.543 1.303
H -2.799 1.097 3.506
C -1.333 -0.002 2.384
C 1.252 1.712 -3.252
O -0.539 -2.138 -1.981
C 2.266 0.043 -1.331
C 0.022 -0.314 2.456
H 2.864 -0.015 -0.423
H -1.677 -0.124 -0.996
H 1.033 2.732 -3.559
H 1.945 1.263 -3.960
H -2.976 0.324 1.044

### CC[C@@H]1CCC=C[C@H]1C(=O)O, C9H14O2

Rotational constants (GHz): 1.242, 1.040, 0.637

25
CC[C@@H]1CCC=C[C@H]1C(=O)O C9H14O2
C -1.821 1.618 -0.767
C -0.501 -0.500 -0.946
H 1.030 0.702 -0.087
H -0.521 2.721 0.511
H -1.044 -1.418 -0.697
C 1.027 -1.182 0.929
H 1.602 -0.220 2.796
C -0.656 0.693 1.235
C -1.272 1.930 0.593
H -2.067 2.331 1.225
H -1.452 0.000 1.526
H 1.530 -1.764 0.154
C 2.059 -0.745 1.958
O -0.205 -1.627 -3.006
H 2.791 -0.077 1.503
O 1.563 -0.499 -2.226
H 2.595 -1.603 2.362
C 0.422 -0.855 -2.091
H 0.292 -1.846 1.394
H -1.947 0.326 -2.415
H 0.433 -1.776 -3.715
H -0.126 0.972 2.145
C -1.497 0.520 -1.449
H -2.523 2.317 -1.204
C 0.288 -0.018 0.271

### COc1ccc(C[C@@H](Br)CCl)cc1, C10H12BrClO

Rotational constants (GHz): 0.709, 0.296, 0.228

25
COc1ccc(C[C@@H](Br)CCl)cc1 C10H12BrClO
C 1.280 0.574 -1.556
C -0.219 -1.113 -0.719
C -2.965 -0.676 1.085
H 2.241 3.041 -1.913
H 3.000 2.566 -3.447
O 1.806 1.157 -2.666
H 2.298 1.728 -0.045
H -0.819 -2.483 1.478
H -2.360 -1.413 3.005
H -3.857 -0.181 1.453
H -0.918 -1.918 -0.912
H 0.151 -0.739 -2.807
C 1.593 0.938 -0.251
C 0.985 0.272 0.812
H 0.049 -1.471 2.621
H -2.555 -0.128 0.241
H 3.599 1.889 -1.918
C -0.607 -1.447 1.752
C 0.373 -0.461 -1.787
H 1.234 0.564 1.824
C 0.069 -0.752 0.602
C -1.939 -0.838 2.184
C 2.712 2.223 -2.459
Br -1.676 0.952 2.938
Cl -3.476 -2.284 0.485